Electron affinities of radicals, computed (isolated molecules, 298.15 K, from a machine-learned potential, ±0.5 kcal/mol)

radical	anion	electron affinity (kcal/mol)
CCCC([NH])(C#N)OC	CCCC([NH-])(C#N)OC	51.9
CN(C)C([NH])(C#N)CC#N	CN(C)C([NH-])(C#N)CC#N	56.7
CN(C)C(N)(C#N)[CH]C#N	CN(C)C(N)(C#N)[CH-]C#N	54.0
CN(C)C([NH])(C#N)CN	CN(C)C([NH-])(C#N)CN	49.2
CN(C)C(N)(C#N)C[NH]	CN(C)C(N)(C#N)C[NH-]	39.2
CN(C)CC([NH])(C#N)CO	CN(C)CC([NH-])(C#N)CO	50.4
CN(C)CC(N)(C#N)C[O]	CN(C)CC(N)(C#N)C[O-]	65.0
COC(=O)C(C)([NH])C#N	COC(=O)C(C)([NH-])C#N	48.0
COC(=O)[CH]C(N)(C#N)CCl	COC(=O)[CH-]C(N)(C#N)CCl	59.4
COC(=O)CC([NH])(C#N)CCl	COC(=O)CC([NH-])(C#N)CCl	52.6